Computed reaction thermochemistry (isolated molecules, 298.15 K, machine-learned potential, ±4 kJ/mol):

| reaction | heat of reaction (kJ/mol) | ΔG (kJ/mol) |
| --- | --- | --- |
| CC(=O)NN1CCOC(c2ccccc2)C1 + O → CC(=O)O + NN1CCOC(c2ccccc2)C1 | 14.5 | 8.1 |
| CC(=O)NN1CCOC(c2ccccc2)C1 + C → CC + O=CNN1CCOC(c2ccccc2)C1 | 36.4 | 33.8 |
| CC(=O)NN1CCOC(c2ccccc2)C1 + ClCl → O=C(CCl)NN1CCOC(c2ccccc2)C1 + Cl | -105.4 | -99.6 |
| CC(=O)NN1CCOC(c2ccccc2)C1 + O[N+](=O)[O-] → CC(=O)NN1CCOC(c2ccccc2[N+](=O)[O-])C1 + O | -99.5 | -90.8 |
| CC(=O)NN1CCOC(c2ccccc2)C1 + ClCl → CC(=O)NN1CCOC(c2ccc(Cl)cc2)C1 + Cl | -122.6 | -120.0 |
| CC(=O)NN1CCOC(c2ccccc2)C1 + O[N+](=O)[O-] → CC(=O)NN1CCOC(c2ccc([N+](=O)[O-])cc2)C1 + O | -127.2 | -120.3 |
| CC(=O)NN1CCOC(c2ccccc2)C1 + ClCl → CC(=O)NN1CC(Cl)OC(c2ccccc2)C1 + Cl | -133.5 | -131.1 |
| CC(=O)NN1CCOC(c2ccccc2)C1 + ClCl → CC(=O)NN1CCOC(c2ccccc2Cl)C1 + Cl | -124.6 | -120.1 |
| CC(C)CC(=O)N(C)C + O → CC(C)CC(=O)O + CNC | 22.0 | 18.8 |
| CC(C)CC(=O)N(C)C + C → CC + CCCC(=O)N(C)C | 18.3 | 14.3 |
| CC(C)CC(=O)N(C)C + C → CCC + CCC(=O)N(C)C | 18.1 | 9.4 |
| CC(C)CC(=O)N(C)C + ClCl → CN(C)C(=O)CC(C)(C)Cl + Cl | -137.6 | -133.2 |
| CC(C)CC(=O)N(C)C + ClCl → CC(C)C(Cl)C(=O)N(C)C + Cl | -118.1 | -113.6 |
| C1CCC2NCC2OC1 + ClCl → ClC12CNC1CCCCO2 + Cl | -148.3 | -145.3 |
| C1CCC2NCC2OC1 + ClCl → ClC1NC2CCCCOC12 + Cl | -139.6 | -138.0 |